# Conformers, computed (gas phase, atoms numbered as in the SMILES, hydrogens last, ±0.4 kJ/mol)

## N[C@@H](COC(F)(F)F)C1CC1

conformer: shape, energy above the lowest (kJ/mol)
1: H12-N1-C2-C3 -179°; N1-C2-C3-O4 -59°; C2-C3-O4-C5 -106°; C3-O4-C5-F6 57°; N1-C2-C9-C10 88°, 0.0
2: H12-N1-C2-C3 50°; N1-C2-C3-O4 -64°; C2-C3-O4-C5 180°; C3-O4-C5-F6 -179°; N1-C2-C9-C10 -44°, 1.1
3: H12-N1-C2-C3 55°; N1-C2-C3-O4 61°; C2-C3-O4-C5 177°; C3-O4-C5-F6 -62°; N1-C2-C9-C10 80°, 5.4
4: H12-N1-C2-C3 70°; N1-C2-C3-O4 -175°; C2-C3-O4-C5 -173°; C3-O4-C5-F6 -179°; N1-C2-C9-C10 39°, 7.3
5: H12-N1-C2-C3 166°; N1-C2-C3-O4 -176°; C2-C3-O4-C5 -173°; C3-O4-C5-F6 62°; N1-C2-C9-C10 -40°, 7.5

## CC(=O)Oc1cnc(C(C)(C)C)cn1

1: C1-C2-O4-C5 -179°; C2-O4-C5-C6 -61°; N7-C8-C9-C10 60°, 0.0
2: C1-C2-O4-C5 -179°; C2-O4-C5-C6 -59°; N7-C8-C9-C10 -118°, 4.4
3: C1-C2-O4-C5 20°; C2-O4-C5-C6 -137°; N7-C8-C9-C10 179°, 12.8
4: C1-C2-O4-C5 -20°; C2-O4-C5-C6 135°; N7-C8-C9-C10 125°, 17.1

## CSc1c[nH]c(SC)n1

1: C1-S2-C3-C4 129°; N5-C6-S7-C8 177°, 0.0
2: C1-S2-C3-C4 -127°; N5-C6-S7-C8 -173°, 0.0
3: C1-S2-C3-C4 125°; N5-C6-S7-C8 173°, 0.1
4: C1-S2-C3-C4 1°; N5-C6-S7-C8 -178°, 3.9

## O=C(O)CCC(F)F

1: O1-C2-O3-H9 0°; O1-C2-C4-C5 0°; C2-C4-C5-C6 180°; C4-C5-C6-F7 -59°, 0.0
2: O1-C2-O3-H9 0°; O1-C2-C4-C5 30°; C2-C4-C5-C6 83°; C4-C5-C6-F7 67°, 4.0
3: O1-C2-O3-H9 0°; O1-C2-C4-C5 -37°; C2-C4-C5-C6 -81°; C4-C5-C6-F7 57°, 7.2
4: O1-C2-O3-H9 -1°; O1-C2-C4-C5 89°; C2-C4-C5-C6 -176°; C4-C5-C6-F7 -179°, 7.2

## C[Si@@](C/C=C/C1(F)CCCCC1)(c1conn1)[C@@H](/C=N/O)C(=O)O

1: C1-Si2-C3-C4 -166°; Si2-C3-C4-C5 -82°; C4-C5-C6-F7 -104°; C1-Si2-C13-C14 67°; C1-Si2-C18-C19 148°; C5 on C6 equatorial; F7 on C6 axial; hydrogen bond O24-H···N20 1.78 Å, 0.0
2: C1-Si2-C3-C4 53°; Si2-C3-C4-C5 86°; C4-C5-C6-F7 119°; C1-Si2-C13-C14 -5°; C1-Si2-C18-C19 72°; C5 on C6 equatorial; F7 on C6 axial, 0.4
3: C1-Si2-C3-C4 -176°; Si2-C3-C4-C5 110°; C4-C5-C6-F7 122°; C1-Si2-C13-C14 80°; C1-Si2-C18-C19 -171°; C5 on C6 equatorial; F7 on C6 axial, 0.9
4: C1-Si2-C3-C4 54°; Si2-C3-C4-C5 92°; C4-C5-C6-F7 -4°; C1-Si2-C13-C14 178°; C1-Si2-C18-C19 66°; C5 on C6 equatorial; F7 on C6 axial, 4.6
5: C1-Si2-C3-C4 65°; Si2-C3-C4-C5 -96°; C4-C5-C6-F7 134°; C1-Si2-C13-C14 50°; C1-Si2-C18-C19 -56°; C5 on C6 equatorial; F7 on C6 axial, 6.6

## c1cncc(NC[C@@H]2COC[C@H]3CCCCC[C@H]32)c1

1: C4-C5-N6-C7 163°; C5-N6-C7-C8 -174°; N6-C7-C8-C9 -62°; C7 on C8 equatorial; C13 on C12 axial; C17 on C18 equatorial, 0.0
2: C4-C5-N6-C7 -166°; C5-N6-C7-C8 -87°; N6-C7-C8-C9 -56°; C7 on C8 equatorial; C13 on C12 axial; C17 on C18 equatorial, 0.3
3: C4-C5-N6-C7 162°; C5-N6-C7-C8 -174°; N6-C7-C8-C9 -59°; C7 on C8 equatorial; C13 on C12 axial; C17 on C18 equatorial, 0.8
4: C4-C5-N6-C7 -18°; C5-N6-C7-C8 -174°; N6-C7-C8-C9 -60°; C7 on C8 equatorial; C13 on C12 axial; C17 on C18 equatorial, 1.1
5: C4-C5-N6-C7 19°; C5-N6-C7-C8 -90°; N6-C7-C8-C9 -57°; C7 on C8 equatorial; C13 on C12 axial; C17 on C18 equatorial, 1.5